Computed bonds broken and formed (gas phase, 298.15 K, bond dissociation enthalpies in kJ/mol, ±3 kJ/mol)

COC(=O)c1cccc(NCC(=O)O)c1 + hydrogen peroxide, OO -> COC(=O)c1cccc(NCO)c1 + O=C(O)O
Broken: C-C in COC(=O)c1cccc(NCC(=O)O)c1 351.0, O-O in hydrogen peroxide, OO 209.5
Formed: C-O in COC(=O)c1cccc(NCO)c1 375.7, C-O in O=C(O)O 465.2
ΔH = 560.5 - 840.9 = -280.4 kJ/mol

COc1cc(C)cc(S(N)(=O)=O)c1 + hydrogen fluoride, F -> fluoromethane, CF + COc1cccc(S(N)(=O)=O)c1
Broken: C-C in COc1cc(C)cc(S(N)(=O)=O)c1 435.0, F-H in hydrogen fluoride, F 570.3
Formed: C-F in fluoromethane, CF 461.5, C-H in COc1cccc(S(N)(=O)=O)c1 473.3
ΔH = 1005.3 - 934.8 = 70.5 kJ/mol